Computed geometry (isolated molecules, Å, at the energy minimum)

32
C11H17ClNOP
H 1.82 -0.78 1.92
N 1.74 -1.31 -2.11
C -0.54 0.02 -1.60
H -1.44 -0.29 -2.12
C 2.83 -1.63 0.19
H 0.08 -1.97 -1.12
H 0.36 1.21 2.56
C -0.64 0.19 -0.04
H -0.15 0.94 -2.03
H 2.09 -3.12 -1.18
H 3.48 -0.74 0.13
C -2.71 2.10 0.55
Cl -1.79 -1.04 0.62
C -0.64 1.64 2.43
C 1.55 -1.24 0.97
H 3.39 -2.39 0.74
O -1.62 0.90 3.14
H -2.95 3.05 1.04
H 0.95 -2.13 1.17
H -3.85 2.14 -2.99
C 2.58 -2.15 -1.24
P -0.88 1.90 0.61
C 0.82 -0.33 0.02
C 0.57 -1.01 -1.32
C -3.53 2.13 -1.98
H -0.63 2.63 2.89
H -1.71 0.04 2.71
H 3.54 -2.31 -1.74
H 1.44 0.56 -0.18
C -3.18 2.12 -0.83
H -3.20 1.31 1.11
H 2.23 -0.44 -2.31
SMILES: C#CC[P@@](CO)[C@@]1(Cl)C[C@H]2NCCC[C@@H]21

32
C11H17ClNOP
H 2.52 -2.58 0.87
C -1.93 2.83 -1.20
H 3.13 -0.23 -0.98
H -1.11 -0.06 2.77
O -3.09 0.38 2.29
C 0.06 0.07 -1.48
H 1.65 0.34 0.86
H -3.16 -0.27 1.58
C 2.68 -1.52 0.67
P -0.88 1.45 0.91
C -2.28 2.37 0.14
C 2.96 -1.30 -0.81
C 0.22 -1.19 0.27
C -0.75 -0.05 -0.17
H -0.15 -2.07 -1.69
H -1.35 3.51 -3.28
H -0.26 -2.03 0.76
C 0.56 -1.37 -1.25
Cl -2.36 -0.81 -0.56
C -1.74 0.76 2.41
N 1.88 -1.75 -1.68
H 1.93 -2.76 -1.76
C -1.62 3.19 -2.31
H 1.24 -0.78 2.13
H 3.87 -1.81 -1.12
H 0.86 0.80 -1.36
H 3.53 -1.20 1.27
C 1.44 -0.72 1.06
H -3.17 1.74 0.11
H -2.49 3.22 0.79
H -0.50 0.29 -2.39
H -1.71 1.55 3.17
SMILES: C#CC[P@@](CO)[C@@]1(Cl)C[C@H]2NCCC[C@H]21